## Bonds broken and formed, calculated (isolated molecules, 298.15 K, bond dissociation enthalpies in kcal/mol, from a machine-learned potential, ±0.5 kcal/mol)

CCNCOC + ClCl -> CCNC(Cl)OC + Cl: ΔH -35.9 kcal/mol
  broken: C-H in CCNCOC 94.2, Cl-Cl in ClCl 57.8
  formed: C-Cl in CCNC(Cl)OC 84.9, H-Cl in Cl 103.0

CCNC[N+](=O)[O-] + S -> CCS + NC[N+](=O)[O-]: ΔH 1.2 kcal/mol
  broken: C-N in CCNC[N+](=O)[O-] 86.1, S-H in S 90.9
  formed: C-S in CCS 74.3, N-H in NC[N+](=O)[O-] 101.5